Isomers, calculated (gas phase, 298.15 K):

**C14H23NO3 (±1.2 kJ/mol)**

| isomer | relative enthalpy (kJ/mol) |
| --- | --- |
| CCO[C@H]1C[C@@H]2[C@H]1C[C@@H]2OC(=O)N1CCCCC1 | 0 |
| CCO[C@H]1C[C@@H]2[C@H]1C[C@H]2OC(=O)N1CCCCC1 | 7 |
| CCO[C@H]1C[C@H]2[C@@H]1C[C@@H]2OC(=O)N1CCCCC1 | 11 |

**C16H12N2O (±3 kJ/mol)**

| isomer | relative enthalpy (kJ/mol) |
| --- | --- |
| O=C(Nc1ccc2cccnc2c1)c1ccccc1 | 0 |
| O=C(Nc1ccccc1)c1cccc2ncccc12 | 6 |
| O=C(Nc1ccccc1)c1ccnc2ccccc12 | 11 |
| O=C(Nc1cccnc1)c1cccc2ccccc12 | 13 |
| C#CNCN(C#C)c1ccc2c(C=O)cccc2c1 | 474 |

**C6H7F3O3 (±0.9 kJ/mol)**

| isomer | relative enthalpy (kJ/mol) |
| --- | --- |
| O=C[C@H](/C=C\CO)OC(F)(F)F | 0 |
| O=C[C@H](/C=C/CO)OC(F)(F)F | 4 |

**C11H15N7O3Si (±4 kJ/mol)**

| isomer | relative enthalpy (kJ/mol) |
| --- | --- |
| C[Si](C)(C)n1c(O)nnc1/C(=N/O)C(=O)Nc1cncnc1 | 0 |
| CC(=O)c1nnnn1[Si](C)(C)CC(=O)Nc1cc(O)cnn1 | 0 |
| C[Si](C)(C[N+](=O)[O-])c1cncc(NC(=O)Nc2cn[nH]n2)c1 | 202 |